Relaxed molecules: computed positions (Å); atoms in the order of the SMILES, hydrogens last

24
C7H13BrO2Si
C -0.082 -1.507 -2.758
Si 0.754 -1.139 -1.131
C 2.145 0.079 -1.370
C 1.390 -2.718 -0.368
C -0.514 -0.400 0.029
C -0.408 0.810 0.592
C -1.448 1.315 1.514
O -2.454 0.748 1.842
O -1.112 2.561 1.964
C -1.993 3.120 2.895
Br -1.573 2.537 4.702
H 0.615 -1.983 -3.450
H -0.930 -2.180 -2.623
H -0.450 -0.594 -3.227
H 1.794 1.010 -1.818
H 2.633 0.321 -0.425
H 2.902 -0.342 -2.034
H 0.576 -3.420 -0.185
H 1.884 -2.525 0.583
H 2.108 -3.205 -1.029
H -1.406 -0.963 0.296
H 0.432 1.469 0.415
H -1.846 4.190 2.877
H -3.017 2.818 2.709

Bonds of each atom but hydrogen, with their lengths:
C1: Si2 1.866, H12 1.091, H13 1.091, H14 1.090
Si2: C1 1.866, C3 1.864, C4 1.865, C5 1.871
C3: Si2 1.864, H15 1.091, H16 1.091, H17 1.091
C4: Si2 1.865, H18 1.090, H19 1.089, H20 1.091
C5: Si2 1.871, C6 1.339, H21 1.088
C6: C5 1.339, C7 1.479, H22 1.082
C7: C6 1.479, O8 1.200, O9 1.367
O8: C7 1.200
O9: C7 1.367, C10 1.398
C10: O9 1.398, Br11 1.945, H23 1.080, H24 1.084
Br11: C10 1.945

Double bonds: C5=C6, C7=O8

SMILES: C[Si](C)(C)/C=C/C(=O)OCBr


23
C6H12NO3P
C -2.254 -0.857 2.541
O -1.336 -1.161 1.486
C -0.254 -0.385 1.464
O -0.058 0.526 2.233
C 0.719 -0.735 0.384
C 1.742 0.278 0.020
P 1.228 1.502 -1.289
C -0.376 2.095 -0.613
C 0.585 0.389 -2.597
N 0.594 -1.913 -0.111
O 1.580 -2.171 -1.062
H -1.770 -0.971 3.507
H -2.617 0.163 2.443
H -3.065 -1.566 2.431
H 1.988 0.866 0.903
H 2.643 -0.212 -0.343
H -0.219 2.569 0.354
H -1.111 1.296 -0.504
H -0.776 2.838 -1.301
H 1.407 -0.153 -3.061
H 0.107 1.007 -3.358
H -0.142 -0.329 -2.216
H 1.387 -3.078 -1.310

Bonds of each atom but hydrogen, with their lengths:
C1: O2 1.431, H12 1.086, H13 1.087, H14 1.083
O2: C1 1.431, C3 1.332
C3: O2 1.332, O4 1.208, C5 1.495
O4: C3 1.208
C5: C3 1.495, C6 1.485, N10 1.284
C6: C5 1.485, P7 1.864, H15 1.089, H16 1.088
P7: C6 1.864, C8 1.839, C9 1.834
C8: P7 1.839, H17 1.088, H18 1.091, H19 1.089
C9: P7 1.834, H20 1.088, H21 1.091, H22 1.091
N10: C5 1.284, O11 1.394
O11: N10 1.394, H23 0.960

Double bonds: C3=O4, C5=N10

SMILES: COC(=O)/C(CP(C)C)=N/O